Computed enthalpies of isomers (gas phase, 298.15 K)

C13H21NO3 (±1.1 kJ/mol)

{"isomer": "C#CNC(=O)[C@@H]1CC[C@](O)(COC)C[C@@H](C)C1", "delta_h_relative_to_the_lowest_isomer_listed_kj_per_mol": 10.2}
{"isomer": "C#CNC(=O)[C@@H]1CC[C@@](O)(COC)C[C@@H](C)C1", "delta_h_relative_to_the_lowest_isomer_listed_kj_per_mol": 8.1}
{"isomer": "C#CNC(=O)[C@@H]1CC[C@@](O)(COC)C[C@H](C)C1", "delta_h_relative_to_the_lowest_isomer_listed_kj_per_mol": 6.4}
{"isomer": "C#CNC(=O)[C@@H]1CC[C@](O)(COC)C[C@H](C)C1", "delta_h_relative_to_the_lowest_isomer_listed_kj_per_mol": 0.0}

C8H13NO2 (±0.9 kJ/mol)

{"isomer": "C=C[C@@H]1CCCC[C@@H]1[N+](=O)[O-]", "delta_h_relative_to_the_lowest_isomer_listed_kj_per_mol": 8.2}
{"isomer": "C=C[C@@H]1CCCC[C@H]1[N+](=O)[O-]", "delta_h_relative_to_the_lowest_isomer_listed_kj_per_mol": 0.0}

C8H13NO3S (±1 kJ/mol)

{"isomer": "COC(=O)C[C@@H]1CC[C@H](/C=N\\O)S1", "delta_h_relative_to_the_lowest_isomer_listed_kj_per_mol": 5.6}
{"isomer": "COC(=O)C[C@@H]1CC[C@@H](/C=N\\O)S1", "delta_h_relative_to_the_lowest_isomer_listed_kj_per_mol": 4.4}
{"isomer": "COC(=O)C[C@@H]1CC[C@H](/C=N/O)S1", "delta_h_relative_to_the_lowest_isomer_listed_kj_per_mol": 1.1}
{"isomer": "COC(=O)C[C@@H]1CC[C@@H](/C=N/O)S1", "delta_h_relative_to_the_lowest_isomer_listed_kj_per_mol": 0.0}

C20H31OP (±1.3 kJ/mol)

{"isomer": "CP(C)c1cc(CCO)cc(CC[C@]23CCC[C@@H]2CCC3)c1", "delta_h_relative_to_the_lowest_isomer_listed_kj_per_mol": 45.0}
{"isomer": "CP(C)c1cc(CCO)cc(CC[C@]23CCC[C@H]2CCC3)c1", "delta_h_relative_to_the_lowest_isomer_listed_kj_per_mol": 0.0}

C12H10N2O4 (±3 kJ/mol)

{"isomer": "O=[N+]([O-])/C=C/C=C/C=C/c1ccc([N+](=O)[O-])cc1", "delta_h_relative_to_the_lowest_isomer_listed_kj_per_mol": 555.1}
{"isomer": "O=[N+]([O-])c1ccc([C@H]2C=C[C@@H]([N+](=O)[O-])C=C2)cc1", "delta_h_relative_to_the_lowest_isomer_listed_kj_per_mol": 511.5}
{"isomer": "N#CC[C@@H](O)/C=C\\C(=O)c1ccc([N+](=O)[O-])cc1", "delta_h_relative_to_the_lowest_isomer_listed_kj_per_mol": 272.5}
{"isomer": "C=C[C@@H](OC(=O)C[N+](=O)[O-])c1ccc(C#N)cc1", "delta_h_relative_to_the_lowest_isomer_listed_kj_per_mol": 257.2}
{"isomer": "C=C/C=C(\\C(N)=O)C(=O)c1ccc([N+](=O)[O-])cc1", "delta_h_relative_to_the_lowest_isomer_listed_kj_per_mol": 223.3}
{"isomer": "N#CCC(=O)CCC(=O)c1ccc([N+](=O)[O-])cc1", "delta_h_relative_to_the_lowest_isomer_listed_kj_per_mol": 211.0}
{"isomer": "CC(=O)Nc1ccc(-c2ccc([N+](=O)[O-])cc2)o1", "delta_h_relative_to_the_lowest_isomer_listed_kj_per_mol": 174.7}
{"isomer": "CC(=O)Oc1ccc(-c2ccc([N+](=O)[O-])cc2)[nH]1", "delta_h_relative_to_the_lowest_isomer_listed_kj_per_mol": 162.1}
{"isomer": "COC(=O)/C=N/OC(=O)Cc1ccc(C#N)cc1", "delta_h_relative_to_the_lowest_isomer_listed_kj_per_mol": 95.3}
{"isomer": "CC(=O)OCC(=O)O/N=C/c1ccc(C#N)cc1", "delta_h_relative_to_the_lowest_isomer_listed_kj_per_mol": 64.5}
{"isomer": "Cc1cnoc1Nc1cc(C(=O)O)ccc1C=O", "delta_h_relative_to_the_lowest_isomer_listed_kj_per_mol": 3.2}
{"isomer": "COC(=O)[C@@H](CC=O)c1ccc(C=O)nc1C#N", "delta_h_relative_to_the_lowest_isomer_listed_kj_per_mol": 0.0}

C12H16N2O3 (±1.1 kJ/mol)

{"isomer": "CC(=O)N[C@@H]1NCCC[C@H]1C(=O)c1ccoc1", "delta_h_relative_to_the_lowest_isomer_listed_kj_per_mol": 8.5}
{"isomer": "CC(=O)N[C@@H]1NCCC[C@@H]1C(=O)c1ccoc1", "delta_h_relative_to_the_lowest_isomer_listed_kj_per_mol": 0.0}